Effects of one substituent (calculated, gas phase, 298.15 K, ±2 kJ/mol)

Bond dissociation enthalpy

substituent: molecule | product | bond dissociation enthalpy (kJ/mol)
- fluoro: COC(=O)c1ccc(F)s1 | COC(=O)c1c[c]c(F)s1 + [H] | 494.3
- acetoxy: COC(=O)c1ccc(OC(C)=O)s1 | COC(=O)c1c[c]c(OC(C)=O)s1 + [H] | 491.4
- tert-butyl: COC(=O)c1ccc(C(C)(C)C)s1 | COC(=O)c1c[c]c(C(C)(C)C)s1 + [H] | 481.5
- carboxy: COC(=O)c1ccc(C(=O)O)s1 | COC(=O)c1c[c]c(C(=O)O)s1 + [H] | 490.1
- bromo: COC(=O)c1ccc(Br)s1 | COC(=O)c1c[c]c(Br)s1 + [H] | 490.6
- mercapto: COC(=O)c1ccc(S)s1 | COC(=O)c1c[c]c(S)s1 + [H] | 488.1
- carbamoyl: COC(=O)c1ccc(C(N)=O)s1 | COC(=O)c1c[c]c(C(N)=O)s1 + [H] | 480.1
- silyl: COC(=O)c1ccc([SiH3])s1 | COC(=O)c1c[c]c([SiH3])s1 + [H] | 479.8
- aminomethyl: COC(=O)c1ccc(CN)s1 | COC(=O)c1c[c]c(CN)s1 + [H] | 483.9
- H: COC(=O)c1cccs1 (2-methoxycarbonylthiophene) | COC(=O)c1c[c]cs1 + [H] | 485.0
- ethyl: CCc1ccc(C(=O)OC)s1 | CCc1[c]cc(C(=O)OC)s1 + [H] | 484.0
- methyl: COC(=O)c1ccc(C)s1 | COC(=O)c1c[c]c(C)s1 + [H] | 484.3
- methylthio: COC(=O)c1ccc(SC)s1 | COC(=O)c1c[c]c(SC)s1 + [H] | 487.3
- benzyl: COC(=O)c1ccc(Cc2ccccc2)s1 | COC(=O)c1c[c]c(Cc2ccccc2)s1 + [H] | 484.9
- methylsulfonyl: COC(=O)c1ccc(S(C)(=O)=O)s1 | COC(=O)c1c[c]c(S(C)(=O)=O)s1 + [H] | 491.9
- amino: COC(=O)c1ccc(N)s1 | COC(=O)c1c[c]c(N)s1 + [H] | 487.2

- methoxycarbonyl: COC(=O)c1cccc(C(=O)CC(C)=O)c1 | COC(=O)c1c[c]cc(C(=O)CC(C)=O)c1 + [H] | 473.3
- chloro: CC(=O)CC(=O)c1cccc(Cl)c1 | CC(=O)CC(=O)c1c[c]cc(Cl)c1 + [H] | 473.6
- methyl: CC(=O)CC(=O)c1cccc(C)c1 | CC(=O)CC(=O)c1c[c]cc(C)c1 + [H] | 471.2
- phenyl: CC(=O)CC(=O)c1cccc(-c2ccccc2)c1 | CC(=O)CC(=O)c1c[c]cc(-c2ccccc2)c1 + [H] | 471.5
- fluoro: CC(=O)CC(=O)c1cccc(F)c1 | CC(=O)CC(=O)c1c[c]cc(F)c1 + [H] | 474.4
- trifluoromethyl: CC(=O)CC(=O)c1cccc(C(F)(F)F)c1 | CC(=O)CC(=O)c1c[c]cc(C(F)(F)F)c1 + [H] | 475.2
- methylsulfonyl: CC(=O)CC(=O)c1cccc(S(C)(=O)=O)c1 | CC(=O)CC(=O)c1c[c]cc(S(C)(=O)=O)c1 + [H] | 474.0
- nitro: CC(=O)CC(=O)c1cccc([N+](=O)[O-])c1 | CC(=O)CC(=O)c1c[c]cc([N+](=O)[O-])c1 + [H] | 476.1
- acetyl: CC(=O)CC(=O)c1cccc(C(C)=O)c1 | CC(=O)CC(=O)c1c[c]cc(C(C)=O)c1 + [H] | 472.1
- amino: CC(=O)CC(=O)c1cccc(N)c1 | CC(=O)CC(=O)c1c[c]cc(N)c1 + [H] | 470.5
- acetamido: CC(=O)CC(=O)c1cccc(NC(C)=O)c1 | CC(=O)CC(=O)c1c[c]cc(NC(C)=O)c1 + [H] | 471.5
- dimethylamino: CC(=O)CC(=O)c1cccc(N(C)C)c1 | CC(=O)CC(=O)c1c[c]cc(N(C)C)c1 + [H] | 469.3
- carbamoyl: CC(=O)CC(=O)c1cccc(C(N)=O)c1 | CC(=O)CC(=O)c1c[c]cc(C(N)=O)c1 + [H] | 472.7
- cyano: CC(=O)CC(=O)c1cccc(C#N)c1 | CC(=O)CC(=O)c1c[c]cc(C#N)c1 + [H] | 475.4
- carboxy: CC(=O)CC(=O)c1cccc(C(=O)O)c1 | CC(=O)CC(=O)c1c[c]cc(C(=O)O)c1 + [H] | 473.9
- methoxy: COc1cccc(C(=O)CC(C)=O)c1 | COc1c[c]cc(C(=O)CC(C)=O)c1 + [H] | 471.5
- mercapto: CC(=O)CC(=O)c1cccc(S)c1 | CC(=O)CC(=O)c1c[c]cc(S)c1 + [H] | 472.0
- tert-butyl: CC(=O)CC(=O)c1cccc(C(C)(C)C)c1 | CC(=O)CC(=O)c1c[c]cc(C(C)(C)C)c1 + [H] | 470.2
- ethyl: CCc1cccc(C(=O)CC(C)=O)c1 | CCc1c[c]cc(C(=O)CC(C)=O)c1 + [H] | 471.1
- hydroxymethyl: CC(=O)CC(=O)c1cccc(CO)c1 | CC(=O)CC(=O)c1c[c]cc(CO)c1 + [H] | 471.6

Deprotonation enthalpy

substituent: molecule | product | deprotonation enthalpy (kJ/mol)
- formyl: NC(CO)C(=O)NCC=O | NC(CO)C(=O)N[CH-]C=O | 1451.4
- acetyl: CC(=O)CNC(=O)C(N)CO | CC(=O)[CH-]NC(=O)C(N)CO | 1458.2
- carbamoyl: NC(=O)CNC(=O)C(N)CO | NC(=O)[CH-]NC(=O)C(N)CO | 1507.1
- methoxycarbonyl: COC(=O)CNC(=O)C(N)CO | COC(=O)[CH-]NC(=O)C(N)CO | 1479.9
- carboxy: NC(CO)C(=O)NCC(=O)O | NC(CO)C(=O)N[CH-]C(=O)O | 1482.9
- nitro: NC(CO)C(=O)NC[N+](=O)[O-] | NC(CO)C(=O)N[CH-][N+](=O)[O-] | 1434.4
- cyano: N#CCNC(=O)C(N)CO | N#C[CH-]NC(=O)C(N)CO | 1500.8
- methylsulfonyl: CS(=O)(=O)CNC(=O)C(N)CO | CS(=O)(=O)[CH-]NC(=O)C(N)CO | 1500.0